Calculated tautomeric equilibria (isolated molecules, 298.15 K, ±1.4 kJ/mol)

tautomer A	tautomer B	ΔH (A to B) (kJ/mol)	ΔG (A to B) (kJ/mol)	B at equilibrium (%)
S=c1cnc(Cl)c[nH]1	Sc1cnc(Cl)cn1	-20.5	-22.1	>99
C=C=CC=CO	C=C=CCC=O	-11.8	-15.1	>99
CN(C)C=CO	CN(C)CC=O	-17.1	-18.5	>99
N#CC1=CSCC1=S	N#Cc1cscc1S	-47.9	-49.9	>99